Calculated electron affinities of radicals (isolated molecules, 298.15 K, ±2 kJ/mol):

radical: anion | electron affinity (kJ/mol)
[NH]C(=O)c1coc(F)n1: [NH-]C(=O)c1coc(F)n1 | 312.9